Addition of methanol to the carbonyl group with CO by substituent (calculated, gas phase, 298.15 K, machine-learned potential, ±3 kJ/mol):

substituent,molecule,product,reaction enthalpy (kJ/mol)
cyanomethyl,CC(=O)NCC(=O)CC#N,COC(O)(CC#N)CNC(C)=O,-60.8
chloromethyl,CC(=O)NCC(=O)CCl,COC(O)(CCl)CNC(C)=O,-60.4
H,CC(=O)NCC=O,COC(O)CNC(C)=O,-58.5
aminomethyl,CC(=O)NCC(=O)CN,COC(O)(CN)CNC(C)=O,-51.8
hydroxymethyl,CC(=O)NCC(=O)CO,COC(O)(CO)CNC(C)=O,-50.0
dihydroxyboryl,CC(=O)NCC(=O)B(O)O,COC(O)(CNC(C)=O)B(O)O,-43.4
4-chlorophenyl,CC(=O)NCC(=O)c1ccc(Cl)cc1,COC(O)(CNC(C)=O)c1ccc(Cl)cc1,-42.9
methyl,CC(=O)CNC(C)=O,COC(C)(O)CNC(C)=O,-41.2
ethyl,CCC(=O)CNC(C)=O,CCC(O)(CNC(C)=O)OC,-35.5